# Conformers, computed (gas phase, atoms numbered as in the SMILES, hydrogens last, from a machine-learned potential, ±0.1 kcal/mol)

## OC(O)(Br)Cc1ccc(F)cc1

| conformer | shape | relative energy (kcal/mol) |
| --- | --- | --- |
| 1 | H13-O1-C2-O3 48°; O1-C2-O3-H14 -177°; O1-C2-C5-C6 -174°; C2-C5-C6-C7 83° | 0.00 |
| 2 | H13-O1-C2-O3 72°; O1-C2-O3-H14 48°; O1-C2-C5-C6 56°; C2-C5-C6-C7 -96° | 1.89 |
| 3 | H13-O1-C2-O3 -59°; O1-C2-O3-H14 84°; O1-C2-C5-C6 -176°; C2-C5-C6-C7 103° | 2.31 |
| 4 | H13-O1-C2-O3 -70°; O1-C2-O3-H14 64°; O1-C2-C5-C6 63°; C2-C5-C6-C7 -90° | 2.73 |
| 5 | H13-O1-C2-O3 -57°; O1-C2-O3-H14 -58°; O1-C2-C5-C6 175°; C2-C5-C6-C7 76° | 3.68 |

## O=C(CCCc1ccccc1)OO

| conformer | shape | relative energy (kcal/mol) |
| --- | --- | --- |
| 1 | O1-C2-C3-C4 42°; C2-C3-C4-C5 65°; C3-C4-C5-C6 60°; C4-C5-C6-C7 77°; O1-C2-O12-O13 1°; hydrogen bond O13-H···O1 1.83 Å | 0.00 |
| 2 | O1-C2-C3-C4 80°; C2-C3-C4-C5 -67°; C3-C4-C5-C6 -63°; C4-C5-C6-C7 99°; O1-C2-O12-O13 -1°; hydrogen bond O13-H···O1 1.84 Å | 0.44 |
| 3 | O1-C2-C3-C4 -36°; C2-C3-C4-C5 -67°; C3-C4-C5-C6 176°; C4-C5-C6-C7 -83°; O1-C2-O12-O13 -2°; hydrogen bond O13-H···O1 1.84 Å | 0.70 |
| 4 | O1-C2-C3-C4 -11°; C2-C3-C4-C5 179°; C3-C4-C5-C6 62°; C4-C5-C6-C7 70°; O1-C2-O12-O13 -1°; hydrogen bond O13-H···O1 1.84 Å | 0.94 |
| 5 | O1-C2-C3-C4 1°; C2-C3-C4-C5 179°; C3-C4-C5-C6 -179°; C4-C5-C6-C7 -98°; O1-C2-O12-O13 0°; hydrogen bond O13-H···O1 1.84 Å | 1.54 |

## C=C[C@@H]1[C@@H](C(=O)n2ccnc2)CNC[C@@H]1Cl

| conformer | shape | relative energy (kcal/mol) |
| --- | --- | --- |
| 1 | C1-C2-C3-C4 -110°; C3-C4-C5-O6 71°; C4-C5-N7-C8 -180°; C2 on C3 equatorial; C5 on C4 equatorial; Cl16 on C15 axial | 0.00 |
| 2 | C1-C2-C3-C4 -110°; C3-C4-C5-O6 40°; C4-C5-N7-C8 -177°; C2 on C3 equatorial; C5 on C4 equatorial; Cl16 on C15 axial | 0.12 |
| 3 | C1-C2-C3-C4 -110°; C3-C4-C5-O6 71°; C4-C5-N7-C8 3°; C2 on C3 equatorial; C5 on C4 equatorial; Cl16 on C15 axial | 0.45 |
| 4 | C1-C2-C3-C4 -111°; C3-C4-C5-O6 38°; C4-C5-N7-C8 0°; C2 on C3 equatorial; C5 on C4 equatorial; Cl16 on C15 axial | 0.52 |
| 5 | C1-C2-C3-C4 7°; C3-C4-C5-O6 38°; C4-C5-N7-C8 -178°; C2 on C3 equatorial; C5 on C4 equatorial; Cl16 on C15 axial | 0.99 |

## C=C[C@@H]1[C@H](Cl)CNC[C@@H]1C(=O)n1ccnc1

| conformer | shape | relative energy (kcal/mol) |
| --- | --- | --- |
| 1 | C1-C2-C3-C4 -125°; C8-C9-C10-O11 -16°; C9-C10-N12-C13 171°; C2 on C3 axial; Cl5 on C4 equatorial; C10 on C9 equatorial | 0.00 |
| 2 | C1-C2-C3-C4 -127°; C8-C9-C10-O11 -14°; C9-C10-N12-C13 -11°; C2 on C3 axial; Cl5 on C4 equatorial; C10 on C9 equatorial | 0.22 |
| 3 | C1-C2-C3-C4 124°; C8-C9-C10-O11 -13°; C9-C10-N12-C13 172°; C2 on C3 axial; Cl5 on C4 equatorial; C10 on C9 equatorial | 2.19 |
| 4 | C1-C2-C3-C4 -2°; C8-C9-C10-O11 -18°; C9-C10-N12-C13 174°; C2 on C3 axial; Cl5 on C4 equatorial; C10 on C9 equatorial | 3.19 |
| 5 | C1-C2-C3-C4 -3°; C8-C9-C10-O11 -17°; C9-C10-N12-C13 -8°; C2 on C3 axial; Cl5 on C4 equatorial; C10 on C9 equatorial | 3.45 |

## O=[N+]([O-])CC(=S)OCc1ccc(F)cc1

| conformer | shape | relative energy (kcal/mol) |
| --- | --- | --- |
| 1 | O1-N2-C4-C5 -63°; N2-C4-C5-S6 146°; C4-C5-O7-C8 175°; C5-O7-C8-C9 -76°; O7-C8-C9-C10 130° | 0.00 |
| 2 | O1-N2-C4-C5 136°; N2-C4-C5-S6 134°; C4-C5-O7-C8 175°; C5-O7-C8-C9 -168°; O7-C8-C9-C10 -126° | 0.17 |
| 3 | O1-N2-C4-C5 129°; N2-C4-C5-S6 139°; C4-C5-O7-C8 176°; C5-O7-C8-C9 -173°; O7-C8-C9-C10 -123° | 0.18 |
| 4 | O1-N2-C4-C5 -45°; N2-C4-C5-S6 134°; C4-C5-O7-C8 177°; C5-O7-C8-C9 -173°; O7-C8-C9-C10 -114° | 0.20 |
| 5 | O1-N2-C4-C5 119°; N2-C4-C5-S6 142°; C4-C5-O7-C8 -177°; C5-O7-C8-C9 83°; O7-C8-C9-C10 -124° | 0.45 |

## C=C[C@@H](N/C=C\C=O)C(F)(F)F

| conformer | shape | relative energy (kcal/mol) |
| --- | --- | --- |
| 1 | C1-C2-C3-N4 10°; C2-C3-N4-C5 -144°; C3-N4-C5-C6 -175°; C5-C6-C7-O8 -1°; C2-C3-C9-F10 177°; hydrogen bond N4-H···O8 1.88 Å | 0.00 |
| 2 | C1-C2-C3-N4 126°; C2-C3-N4-C5 -147°; C3-N4-C5-C6 -176°; C5-C6-C7-O8 -1°; C2-C3-C9-F10 -60°; hydrogen bond N4-H···O8 1.87 Å | 0.93 |
| 3 | C1-C2-C3-N4 18°; C2-C3-N4-C5 57°; C3-N4-C5-C6 173°; C5-C6-C7-O8 1°; C2-C3-C9-F10 57°; hydrogen bond N4-H···O8 1.87 Å | 1.29 |
| 4 | C1-C2-C3-N4 -122°; C2-C3-N4-C5 47°; C3-N4-C5-C6 172°; C5-C6-C7-O8 1°; C2-C3-C9-F10 -63°; hydrogen bond N4-H···O8 1.88 Å | 1.98 |